**Computed interaction energies of CSC1=CCC1 and CC(=O)O, S···H (isolated molecules, molecules kept rigid in the shapes that they have in contact, zero with the same shapes far apart, from a machine-learned potential, ±0.4 kJ/mol)**

distance (Å): interaction energy (kJ/mol)
- 1.98: -10.4
- 2.18: -25.9
- 2.38: -29.3
- 2.58: -27.5
- 2.78: -23.7
- 3.08: -17.7
- 3.38: -12.8
- 3.88: -7.4
- 4.38: -4.4
- 5.38: -1.7
- 6.38: -0.7
- 8.38: -0.2